# Geometry (computed, isolated molecules, Å, at the energy minimum)

27
C8H16O2S
H 1.62 1.17 -1.62
H 1.58 1.62 1.78
C 0.13 -3.76 0.85
H -2.34 1.13 0.09
C 0.26 -1.17 0.21
H 0.41 0.02 -2.20
H -0.75 -3.76 0.21
H -2.10 1.66 -1.58
C 1.58 0.74 1.12
C -1.74 0.98 -0.81
H -0.62 2.88 0.87
H 0.05 -4.53 1.60
H 0.24 1.73 -2.57
H 1.04 -3.91 0.26
H -0.58 3.35 -0.83
C 0.55 1.02 -1.80
O -1.10 -1.95 2.33
H -0.49 0.42 1.44
C 0.22 0.30 0.61
S 0.23 -2.19 1.70
H 0.92 3.00 0.01
H 1.18 -1.40 -0.33
H -1.92 -0.04 -1.17
O 2.62 0.19 0.82
H -0.61 -1.46 -0.37
C -0.12 2.70 -0.09
C -0.26 1.24 -0.53

Structure: C[S@](=O)C[C@@H](C=O)C(C)(C)C

33
C11H18N4
N -1.72 1.93 1.48
C -1.67 2.70 0.41
C 2.33 0.26 1.27
H 0.11 -1.30 -1.75
C -0.94 3.19 -1.92
H -1.13 -1.79 1.81
H -0.28 3.54 -3.89
C 0.86 -1.30 -0.96
H 1.30 -2.29 -0.91
H 0.23 1.93 -3.13
N 2.07 -2.09 1.75
H -1.46 4.13 -1.84
N -1.11 0.76 1.45
H 0.78 -0.63 2.43
H -1.74 -2.36 -1.14
H -2.55 -1.14 -0.16
H 1.63 -0.59 -1.25
C 0.24 -0.95 0.38
H 3.00 0.33 2.13
C -2.02 -2.09 -0.13
H 1.85 1.22 1.13
C -0.29 2.87 -3.05
H -0.30 -2.98 0.80
H -2.72 -2.84 0.24
C 1.33 -0.86 1.51
C -0.80 -2.01 0.79
H -2.18 3.65 0.47
H 1.46 -2.85 1.98
C -0.98 2.32 -0.75
H 2.60 -2.36 0.93
C -0.45 0.40 0.33
H 2.95 0.05 0.39
N -0.36 1.14 -0.78

Structure: C=Cc1cnnc([C@](C)(CC)[C@H](C)N)n1

33
C11H18N4
H -0.24 1.11 -2.28
H -2.54 -0.76 -0.15
C -1.61 -0.60 0.39
H 3.67 1.11 2.14
H 1.74 -1.15 -2.07
C 1.64 1.65 1.58
H -0.37 -1.67 1.82
H -1.30 -2.72 0.77
N 2.87 -0.26 0.85
H -1.13 1.76 -0.89
C 0.51 3.67 2.41
H 0.50 4.57 3.02
C 2.79 0.85 1.56
H -0.37 3.44 1.83
H -1.79 -1.35 -2.95
C -1.39 -2.08 -2.24
H -2.18 -2.37 -1.56
H -2.10 -1.85 2.08
C 0.72 0.15 0.14
H 0.20 -2.30 -0.84
C -0.98 0.88 -1.51
C -0.17 -1.53 -1.52
H 0.88 -1.91 -3.22
C 1.58 2.87 2.38
C -1.33 -1.78 1.31
N 0.59 1.28 0.85
H -1.92 0.63 -2.00
H 2.46 3.10 2.97
N 0.84 -1.18 -2.52
C -0.50 -0.29 -0.65
H -1.10 -2.97 -2.81
N 1.81 -0.62 0.12
H -1.74 0.31 0.98

Structure: C=Cc1cnnc([C@](C)(CC)[C@@H](C)N)n1